# Isomers, calculated (gas phase, 298.15 K)

## C5H6FNO4 (±0.9 kJ/mol)

isomer,relative enthalpy (kJ/mol)
COC(=O)/C=N\OC(=O)CF,13.3
COC(=O)/C=N/OC(=O)CF,0.0

## C8H17NO3 (±2 kJ/mol)

isomer,relative enthalpy (kJ/mol)
COCC/C(=N\CCCO)OC,186.2
COCC(=O)O[C@H](C)CN(C)C,146.2
COCOC(=O)[C@H](N)C(C)(C)C,74.6
CC(=O)NCOCOCC(C)C,73.2
CO[C@H](N)C(=O)OCC(C)(C)C,70.1
CC(C)COC(=O)OCN(C)C,61.3
CC(C)(C)[C@H](N)C(=O)OCCO,43.2
C[C@H](CCN)OC(=O)CCCO,41.5
COCNC(=O)OCC(C)(C)C,40.2
COCOC(=O)NCC(C)(C)C,30.9
CC(C)(C)COC(=O)NCCO,1.5
CC(C)(C)CNC(=O)OCCO,0.0

## C10H11ClS (±0.9 kJ/mol)

isomer,relative enthalpy (kJ/mol)
CSC/C=C\c1cccc(Cl)c1,8.6
CSC/C=C/c1cccc(Cl)c1,0.0

## C5H10N2O (±1.5 kJ/mol)

isomer,relative enthalpy (kJ/mol)
C/N=C(\CN)CC=O,109.4
CC(=O)C/C=N/CN,74.4
CC/N=C/CC(N)=O,0.0

## C8H14O2Si (±2 kJ/mol)

isomer,relative enthalpy (kJ/mol)
CC#CCC(=O)O[C@H](C)C[SiH3],140.2
C#CCOC(=O)C[Si](C)(C)C,37.6
C#CC[C@H](C(=O)O)[Si](C)(C)C,0.0

## C10H11NO5 (±3 kJ/mol)

isomer,relative enthalpy (kJ/mol)
COC(=O)[C@H](O)Cc1ccc([N+](=O)[O-])cc1,32.4
O=C(O)[C@H](CO)Cc1ccc([N+](=O)[O-])cc1,0.0